Conformers, calculated (gas phase, atoms numbered as in the SMILES, hydrogens last, from a machine-learned potential, ±0.4 kJ/mol)

**COC[C@H]1CCN(CSc2cccc(NC(C)=O)c2B(O)O)CS1**

conformer: shape | ΔE (kJ/mol)
1: C1-O2-C3-C4 70°; O2-C3-C4-C5 49°; C6-N7-C8-S9 135°; N7-C8-S9-C10 -65°; C8-S9-C10-C11 -111°; C3 on C4 axial; C8 on N7 axial; hydrogen bond N15-H···O22 1.87 Å | 0.0
2: C1-O2-C3-C4 124°; O2-C3-C4-C5 167°; C6-N7-C8-S9 78°; N7-C8-S9-C10 80°; C8-S9-C10-C11 79°; C3 on C4 axial; C8 on N7 axial; hydrogen bond O21-H···N7 1.90 Å; hydrogen bond O22-H···O18 1.90 Å | 24.8
3: C1-O2-C3-C4 -177°; O2-C3-C4-C5 -63°; C6-N7-C8-S9 -153°; N7-C8-S9-C10 59°; C8-S9-C10-C11 70°; C3 on C4 axial; C8 on N7 equatorial | 30.5
4: C1-O2-C3-C4 104°; O2-C3-C4-C5 170°; C6-N7-C8-S9 -152°; N7-C8-S9-C10 56°; C8-S9-C10-C11 -116°; C3 on C4 equatorial; C8 on N7 axial | 30.8
5: C1-O2-C3-C4 -65°; O2-C3-C4-C5 -171°; C6-N7-C8-S9 69°; N7-C8-S9-C10 -178°; C8-S9-C10-C11 -101°; hydrogen bond N15-H···O21 1.79 Å | 35.0

**COCNC(=O)C[N+](=O)[O-]**

1: C1-O2-C3-N4 -71°; O2-C3-N4-C5 101°; C3-N4-C5-O6 1°; N4-C5-C7-N8 -32°; C5-C7-N8-O9 -110°; hydrogen bond N4-H···O10 2.09 Å | 0.0
2: C1-O2-C3-N4 -177°; O2-C3-N4-C5 91°; C3-N4-C5-O6 8°; N4-C5-C7-N8 -30°; C5-C7-N8-O9 -111°; hydrogen bond N4-H···O10 2.09 Å | 6.3
3: C1-O2-C3-N4 -67°; O2-C3-N4-C5 -74°; C3-N4-C5-O6 -176°; N4-C5-C7-N8 -96°; C5-C7-N8-O9 -137° | 15.7

18
COCNC(=O)C[N+](=O)[O-] conformer 1, 0.0 kJ/mol
C -2.584 -0.648 -0.156
O -2.324 0.745 -0.191
C -1.131 1.060 -0.844
N 0.048 0.682 -0.095
C 0.748 -0.437 -0.376
O 0.486 -1.222 -1.265
C 1.946 -0.748 0.523
N 2.641 0.460 1.047
O 3.749 0.710 0.612
O 2.040 1.133 1.880
H -3.566 -0.771 0.289
H -2.575 -1.070 -1.162
H -1.846 -1.176 0.451
H -1.063 0.562 -1.812
H -1.131 2.138 -0.968
H 0.292 1.204 0.732
H 1.606 -1.308 1.391
H 2.665 -1.313 -0.055

18
COCNC(=O)C[N+](=O)[O-] conformer 2, 6.3 kJ/mol
C -0.456 2.403 2.183
O -0.398 1.123 1.589
C 0.460 1.127 0.474
N 0.438 -0.167 -0.130
C -0.450 -0.453 -1.110
O -1.182 0.352 -1.645
C -0.538 -1.911 -1.559
N 0.734 -2.674 -1.428
O 1.298 -3.015 -2.450
O 1.133 -2.905 -0.290
H 0.533 2.729 2.519
H -1.117 2.328 3.040
H -0.854 3.143 1.483
H 0.126 1.854 -0.269
H 1.482 1.359 0.788
H 0.882 -0.936 0.347
H -1.270 -2.424 -0.940
H -0.822 -1.931 -2.603

18
COCNC(=O)C[N+](=O)[O-] conformer 3, 15.7 kJ/mol
C 0.836 -2.095 -1.411
O 0.302 -1.688 -0.165
C -0.840 -0.884 -0.299
N -0.571 0.408 -0.882
C 0.033 1.455 -0.262
O 0.174 2.540 -0.785
C 0.584 1.207 1.137
N -0.411 1.647 2.163
O 0.010 2.260 3.125
O -1.577 1.327 1.975
H 1.682 -2.740 -1.198
H 0.091 -2.652 -1.986
H 1.174 -1.238 -1.997
H -1.584 -1.370 -0.934
H -1.248 -0.767 0.701
H -0.914 0.617 -1.804
H 0.789 0.159 1.341
H 1.470 1.813 1.280

**COC/C(C)=C\c1ccc(N)cc1**

1: C1-O2-C3-C4 178°; O2-C3-C4-C5 -80°; C4-C6-C7-C8 143°; C9-C10-N11-H25 -27° | 0.0
2: C1-O2-C3-C4 70°; O2-C3-C4-C5 46°; C4-C6-C7-C8 -44°; C9-C10-N11-H25 157° | 1.6
3: C1-O2-C3-C4 180°; O2-C3-C4-C5 39°; C4-C6-C7-C8 143°; C9-C10-N11-H25 27° | 3.1